## Vibrations (computed, isolated molecules, harmonic)

### NN/C(=C\c1[nH]ncc1OC(=O)c1ccccc1)n1ccnn1, C14H13N7O2

Frequencies (harmonic, cm-1): 10, 20, 27, 52, 64, 71, 81, 96, 120, 148, 173, 201, 218, 245, 272, 302, 314, 336, 406, 409, 410, 436, 450, 456, 508, 624, 636, 640, 655, 658, 688, 698, 707, 718, 733, 752, 790, 797, 810, 815, 839, 857, 868, 879, 882, 896, 955, 959, 960, 992, 1002, 1016, 1018, 1046, 1048, 1066, 1091, 1102, 1111, 1123, 1140, 1169, 1176, 1195, 1196, 1241, 1244, 1289, 1299, 1325, 1335, 1338, 1350, 1363, 1395, 1398, 1460, 1486, 1491, 1524, 1529, 1544, 1566, 1613, 1633, 1652, 1675, 1739, 1792, 3185, 3197, 3205, 3214, 3218, 3223, 3264, 3281, 3302, 3443, 3520, 3531, 3570
Zero-point energy: 721 kJ/mol
Entropy at 298.15 K (vibrations below 60 cm^-1 counted as 60): 605.3 J/(mol K)
Rotational constants (GHz): 0.358, 0.157, 0.116

### NN/C(=C/c1ccccc1)c1ccc(S(N)(=O)=O)s1, C12H13N3O2S2

Frequencies (harmonic, cm-1): 22, 26, 42, 54, 74, 89, 111, 139, 159, 188, 225, 245, 272, 288, 307, 343, 384, 390, 406, 412, 447, 467, 497, 511, 545, 566, 585, 598, 612, 626, 648, 664, 704, 711, 731, 763, 768, 827, 836, 858, 878, 890, 919, 930, 942, 988, 1003, 1016, 1026, 1049, 1063, 1091, 1100, 1106, 1171, 1192, 1200, 1206, 1230, 1240, 1293, 1316, 1325, 1334, 1356, 1379, 1432, 1477, 1483, 1513, 1531, 1563, 1593, 1621, 1649, 1684, 1693, 3170, 3173, 3177, 3189, 3195, 3207, 3219, 3234, 3436, 3534, 3553, 3592, 3654
Zero-point energy: 640 kJ/mol
Entropy at 298.15 K (vibrations below 60 cm^-1 counted as 60): 573.0 J/(mol K)
Rotational constants (GHz): 0.431, 0.229, 0.168

### NN/C(=C\c1ccccc1)c1ccc(S(N)(=O)=O)s1, C12H13N3O2S2

Frequencies (harmonic, cm-1): 26, 32, 45, 46, 79, 88, 102, 136, 160, 180, 201, 244, 251, 282, 315, 335, 337, 374, 394, 412, 464, 476, 500, 513, 548, 574, 576, 592, 625, 644, 687, 698, 710, 743, 760, 772, 803, 829, 854, 859, 876, 877, 920, 932, 959, 992, 1007, 1015, 1024, 1050, 1064, 1091, 1104, 1107, 1172, 1174, 1203, 1205, 1220, 1240, 1274, 1317, 1324, 1342, 1361, 1401, 1431, 1472, 1481, 1495, 1532, 1571, 1593, 1621, 1648, 1669, 1686, 3166, 3176, 3177, 3190, 3199, 3211, 3216, 3233, 3461, 3536, 3564, 3577, 3656
Zero-point energy: 640 kJ/mol
Entropy at 298.15 K (vibrations below 60 cm^-1 counted as 60): 575.7 J/(mol K)
Rotational constants (GHz): 1.087, 0.120, 0.114

### NN/C(=N/O)[C@H]1C[C@](C#CC(=O)O)(Sc2cncnc2)CCO1, C13H15N5O4S

Frequencies (harmonic, cm-1): 12, 22, 30, 38, 42, 67, 77, 96, 119, 130, 153, 173, 186, 207, 217, 225, 247, 265, 278, 284, 303, 317, 342, 349, 367, 412, 424, 456, 460, 499, 513, 530, 543, 567, 572, 586, 595, 613, 630, 676, 721, 737, 764, 771, 801, 826, 868, 917, 922, 934, 976, 986, 1001, 1022, 1034, 1049, 1057, 1078, 1108, 1117, 1137, 1153, 1174, 1182, 1192, 1206, 1211, 1215, 1237, 1278, 1296, 1298, 1317, 1361, 1368, 1368, 1379, 1384, 1395, 1417, 1421, 1437, 1449, 1471, 1485, 1509, 1535, 1589, 1604, 1698, 1710, 1797, 2302, 3021, 3036, 3048, 3052, 3105, 3121, 3128, 3185, 3191, 3194, 3449, 3532, 3660, 3765, 3850
Zero-point energy: 761 kJ/mol
Entropy at 298.15 K (vibrations below 60 cm^-1 counted as 60): 656.0 J/(mol K)
Rotational constants (GHz): 0.309, 0.167, 0.139

### NN/C(=N/O)[C@H]1C[C@@](C#CC(=O)O)(Sc2cncnc2)CCO1, C13H15N5O4S

Frequencies (harmonic, cm-1): 14, 20, 27, 35, 37, 47, 68, 94, 113, 126, 154, 170, 187, 213, 219, 228, 247, 265, 278, 291, 297, 332, 337, 354, 362, 409, 426, 450, 464, 481, 535, 539, 565, 576, 579, 600, 622, 630, 658, 681, 736, 737, 764, 770, 818, 836, 886, 922, 931, 936, 978, 991, 999, 1020, 1028, 1048, 1049, 1074, 1080, 1109, 1137, 1160, 1178, 1181, 1192, 1200, 1209, 1210, 1238, 1290, 1294, 1309, 1324, 1356, 1361, 1366, 1376, 1385, 1396, 1417, 1422, 1433, 1449, 1472, 1488, 1510, 1522, 1588, 1603, 1704, 1709, 1795, 2300, 3017, 3041, 3050, 3058, 3108, 3122, 3124, 3174, 3187, 3196, 3448, 3540, 3624, 3764, 3858
Zero-point energy: 762 kJ/mol
Entropy at 298.15 K (vibrations below 60 cm^-1 counted as 60): 657.0 J/(mol K)
Rotational constants (GHz): 0.289, 0.171, 0.149

### NN/C(=N/O)[C@H]1CCC[C@H]2[C@H]1CCN[C@H]2F, C10H19FN4O

Frequencies (harmonic, cm-1): 11, 50, 68, 92, 148, 192, 199, 224, 234, 246, 265, 281, 297, 316, 330, 357, 389, 401, 436, 491, 508, 553, 580, 592, 606, 658, 691, 738, 766, 791, 815, 851, 893, 899, 916, 921, 964, 989, 1002, 1027, 1030, 1054, 1073, 1096, 1115, 1126, 1135, 1142, 1178, 1202, 1216, 1230, 1251, 1276, 1281, 1295, 1313, 1329, 1332, 1349, 1355, 1356, 1359, 1371, 1375, 1384, 1392, 1403, 1415, 1434, 1449, 1488, 1490, 1498, 1511, 1513, 1514, 1521, 1695, 1706, 3004, 3021, 3027, 3035, 3041, 3044, 3047, 3081, 3084, 3089, 3092, 3099, 3106, 3109, 3450, 3539, 3557, 3628, 3854
Zero-point energy: 807 kJ/mol
Entropy at 298.15 K (vibrations below 60 cm^-1 counted as 60): 511.4 J/(mol K)
Rotational constants (GHz): 0.763, 0.392, 0.339